Computed reaction enthalpies from bond strengths (isolated molecules, 298.15 K, bond dissociation enthalpies in kJ/mol, ±3 kJ/mol)

O=CC(Cc1ccncc1)C(F)(F)F + hydrogen peroxide (OO) → O=C(O)C(Cc1ccncc1)C(F)(F)F + water (O): ΔH -368 kJ/mol
  broken: C-H in O=CC(Cc1ccncc1)C(F)(F)F 380, O-O in hydrogen peroxide (OO) 210
  formed: C-O in O=C(O)C(Cc1ccncc1)C(F)(F)F 462, H-O in water (O) 496